# Computed bonds broken and formed (isolated molecules, 298.15 K, bond dissociation enthalpies in kJ/mol, ±2 kJ/mol)

Cc1cccc(OCBr)c1 + hydrogen chloride, Cl → Cc1ccc(Cl)c(OCBr)c1 + hydrogen, [H][H]
Broken: C-H in Cc1cccc(OCBr)c1 473.3, Cl-H in hydrogen chloride, Cl 431.1
Formed: C-Cl in Cc1ccc(Cl)c(OCBr)c1 397.4, H-H in hydrogen, [H][H] 435.4
ΔH = 904.4 - 832.8 = 71.6 kJ/mol

N#Cc1ccnc(S)n1 + methane, C → methanethiol, CS + N#Cc1ccncn1
Broken: S-C in N#Cc1ccnc(S)n1 368.1, C-H in methane, C 438.0
Formed: S-C in methanethiol, CS 311.1, C-H in N#Cc1ccncn1 459.8
ΔH = 806.1 - 770.9 = 35.2 kJ/mol